# Isomers of C15H23NO6S2, calculated (isolated molecules, 298.15 K, machine-learned potential, ±0.3 kcal/mol)

| isomer | ΔH relative to the lowest isomer listed (kcal/mol) |
| --- | --- |
| C[C@H]1C[C@@H](S(=O)(=O)c2cc(S(C)(=O)=O)on2)O[C@H]2CCCCC[C@H]12 | 0.0 |
| C[C@H]1C[C@H](S(=O)(=O)c2cc(S(C)(=O)=O)on2)O[C@H]2CCCCC[C@H]12 | 0.6 |
| C[C@H]1C[C@H](S(=O)(=O)c2cc(S(C)(=O)=O)on2)O[C@@H]2CCCCC[C@@H]12 | 2.8 |
| C[C@H]1C[C@H](S(=O)(=O)c2cc(S(C)(=O)=O)on2)O[C@H]2CCCCC[C@@H]12 | 3.3 |